## Bonds broken and formed, computed (gas phase, 298.15 K, bond dissociation enthalpies in kcal/mol, from a machine-learned potential, ±0.5 kcal/mol)

COC(N)C(=O)NCS + S -> NS + COCC(=O)NCS
Broken: N-C in COC(N)C(=O)NCS 80.2, S-H in S 90.9
Formed: N-S in NS 66.6, C-H in COCC(=O)NCS 88.8
ΔH = 171.1 - 155.4 = 15.7 kcal/mol